Computed reaction enthalpies from bond strengths (isolated molecules, 298.15 K, bond dissociation enthalpies in kcal/mol, ±0.6 kcal/mol):

CC(C)(C)c1cccc(C(=O)OCF)c1 + F -> CC(C)(C)c1cccc(F)c1 + O=COCF; broken C-C in CC(C)(C)c1cccc(C(=O)OCF)c1 108.0, F-H in F 136.3; formed C-F in CC(C)(C)c1cccc(F)c1 126.6, C-H in O=COCF 98.8; ΔH 244.3 - 225.4 = 18.9 kcal/mol

CC(C)(C)c1cccc(C(=O)OC[N+](=O)[O-])c1 + [H][H] -> O=COC[N+](=O)[O-] + CC(C)(C)c1ccccc1; broken C-C in CC(C)(C)c1cccc(C(=O)OC[N+](=O)[O-])c1 111.6, H-H in [H][H] 104.1; formed C-H in O=COC[N+](=O)[O-] 101.7, C-H in CC(C)(C)c1ccccc1 112.3; ΔH 215.7 - 214.0 = 1.7 kcal/mol

CC(C)COC(=O)c1cccc(Br)c1 + F -> CF + CCCOC(=O)c1cccc(Br)c1; broken C-C in CC(C)COC(=O)c1cccc(Br)c1 89.2, F-H in F 136.3; formed C-F in CF 110.3, C-H in CCCOC(=O)c1cccc(Br)c1 99.5; ΔH 225.5 - 209.8 = 15.7 kcal/mol

CC(C)COC(=O)c1cccc(C(C)C)c1 + [H][H] -> CC(C)CO + CC(C)c1cccc(C=O)c1; broken O-C in CC(C)COC(=O)c1cccc(C(C)C)c1 100.3, H-H in [H][H] 104.1; formed O-H in CC(C)CO 104.5, C-H in CC(C)c1cccc(C=O)c1 90.9; ΔH 204.4 - 195.4 = 9.0 kcal/mol